## Conformers, computed (gas phase, atoms numbered as in the SMILES, hydrogens last, machine-learned potential, ±0.004 eV)

### C=CO[C@H](C#N)/C=C/CC#N

{"conformer": "1", "shape": "C1-C2-O3-C4 3°; C2-O3-C4-C5 -72°; O3-C4-C7-C8 -125°; C7-C8-C9-C10 -3°", "relative_energy_ev": 0.000}
{"conformer": "2", "shape": "C1-C2-O3-C4 4°; C2-O3-C4-C5 -73°; O3-C4-C7-C8 128°; C7-C8-C9-C10 -118°", "relative_energy_ev": 0.004}
{"conformer": "3", "shape": "C1-C2-O3-C4 -8°; C2-O3-C4-C5 -155°; O3-C4-C7-C8 6°; C7-C8-C9-C10 3°", "relative_energy_ev": 0.028}
{"conformer": "4", "shape": "C1-C2-O3-C4 -168°; C2-O3-C4-C5 -69°; O3-C4-C7-C8 122°; C7-C8-C9-C10 -1°", "relative_energy_ev": 0.029}
{"conformer": "5", "shape": "C1-C2-O3-C4 0°; C2-O3-C4-C5 -161°; O3-C4-C7-C8 -133°; C7-C8-C9-C10 -2°", "relative_energy_ev": 0.054}

### C=CO[C@H](C#N)/C=C\CC#N

{"conformer": "1", "shape": "C1-C2-O3-C4 2°; C2-O3-C4-C5 -72°; O3-C4-C7-C8 175°; C7-C8-C9-C10 47°", "relative_energy_ev": 0.000}
{"conformer": "2", "shape": "C1-C2-O3-C4 4°; C2-O3-C4-C5 -72°; O3-C4-C7-C8 -141°; C7-C8-C9-C10 131°", "relative_energy_ev": 0.043}
{"conformer": "3", "shape": "C1-C2-O3-C4 1°; C2-O3-C4-C5 -164°; O3-C4-C7-C8 -167°; C7-C8-C9-C10 67°", "relative_energy_ev": 0.046}
{"conformer": "4", "shape": "C1-C2-O3-C4 3°; C2-O3-C4-C5 -72°; O3-C4-C7-C8 -109°; C7-C8-C9-C10 -117°", "relative_energy_ev": 0.062}
{"conformer": "5", "shape": "C1-C2-O3-C4 3°; C2-O3-C4-C5 -71°; O3-C4-C7-C8 -22°; C7-C8-C9-C10 -151°", "relative_energy_ev": 0.085}

### N#C[C@H]1C[C@H]2[C@H](CCN[C@H]2NC(=O)c2cccnc2)C[C@H]1[N+](=O)[O-]

{"conformer": "1", "shape": "N9-C10-N11-C12 -111°; C10-N11-C12-O13 -5°; N11-C12-C14-C15 -163°; C20-C21-N22-O23 178°; C2 on C3 axial; C10 on C5 equatorial; C7 on C6 axial; N22 on C21 equatorial; C4 on C5 axial; C20 on C6 equatorial; N11 on C10 equatorial", "relative_energy_ev": 0.000}
{"conformer": "2", "shape": "N9-C10-N11-C12 -135°; C10-N11-C12-O13 -1°; N11-C12-C14-C15 -162°; C20-C21-N22-O23 176°; C2 on C3 axial; C10 on C5 equatorial; C7 on C6 axial; N22 on C21 equatorial; C4 on C5 axial; C20 on C6 equatorial; N11 on C10 equatorial", "relative_energy_ev": 0.003}
{"conformer": "3", "shape": "N9-C10-N11-C12 -71°; C10-N11-C12-O13 5°; N11-C12-C14-C15 -25°; C20-C21-N22-O23 176°; C2 on C3 axial; C10 on C5 equatorial; C7 on C6 axial; N22 on C21 equatorial; C4 on C5 axial; C20 on C6 equatorial; N11 on C10 equatorial", "relative_energy_ev": 0.016}
{"conformer": "4", "shape": "N9-C10-N11-C12 -159°; C10-N11-C12-O13 5°; N11-C12-C14-C15 -24°; C20-C21-N22-O23 -1°; C2 on C3 axial; C10 on C5 equatorial; C7 on C6 axial; N22 on C21 equatorial; C4 on C5 axial; C20 on C6 equatorial; N11 on C10 equatorial", "relative_energy_ev": 0.032}
{"conformer": "5", "shape": "N9-C10-N11-C12 -153°; C10-N11-C12-O13 3°; N11-C12-C14-C15 16°; C20-C21-N22-O23 179°; C2 on C3 axial; C10 on C5 equatorial; C7 on C6 axial; N22 on C21 equatorial; C4 on C5 axial; C20 on C6 equatorial; N11 on C10 equatorial", "relative_energy_ev": 0.047}